**Enthalpies of homolysis, computed (gas phase, 298.15 K, some bonds left out, from a machine-learned potential, ±2 kJ/mol)**

COc1ccc(C(C)(C)C)s1:

| bond | radicals formed | enthalpy of homolysis (kJ/mol) |
| --- | --- | --- |
| C-O | [CH3] + CC(C)(C)c1ccc([O])s1 | 201.0 |
| C-O | C[O] + CC(C)(C)c1cc[c]s1 | 427.1 |
| C-C | COc1cc[c]s1 + C[C](C)C | 439.7 |
| C-C | COc1ccc([C](C)C)s1 + [CH3] | 303.6 |
| C-H | [CH2]Oc1ccc(C(C)(C)C)s1 + [H] | 410.6 |
| C-H | COc1[c]cc(C(C)(C)C)s1 + [H] | 485.0 |
| C-H | COc1c[c]c(C(C)(C)C)s1 + [H] | 477.7 |
| C-H | [CH2]C(C)(C)c1ccc(OC)s1 + [H] | 429.9 |

NC(C(=O)OCC=O)[N+](=O)[O-]:

| bond | radicals formed | enthalpy of homolysis (kJ/mol) |
| --- | --- | --- |
| C-N | [NH2] + O=CCOC(=O)[CH][N+](=O)[O-] | 377.8 |
| C-C | N[CH][N+](=O)[O-] + O=[C]OCC=O | 313.7 |
| C-O | NC([C]=O)[N+](=O)[O-] + [O]CC=O | 424.2 |
| C-O | NC(C([O])=O)[N+](=O)[O-] + [CH2]C=O | 349.8 |
| C-C | [CH2]OC(=O)C(N)[N+](=O)[O-] + [CH]=O | 339.3 |
| N-H | [NH]C(C(=O)OCC=O)[N+](=O)[O-] + [H] | 443.4 |
| C-H | N[C](C(=O)OCC=O)[N+](=O)[O-] + [H] | 340.3 |
| C-H | NC(C(=O)O[CH]C=O)[N+](=O)[O-] + [H] | 379.3 |
| C-H | NC(C(=O)OC[C]=O)[N+](=O)[O-] + [H] | 379.1 |
| C-N | N[CH]C(=O)OCC=O + O=[N+][O-] | 168.3 |

COC=C(c1ccco1)C1CC1:

| bond | radicals formed | enthalpy of homolysis (kJ/mol) |
| --- | --- | --- |
| C-O | [CH3] + [O]C=C(c1ccco1)C1CC1 | 209.1 |
| C-O | C[O] + [CH]=C(c1ccco1)C1CC1 | 417.8 |
| C-C | COC=[C]C1CC1 + [c]1ccco1 | 509.4 |
| C-C | COC=[C]c1ccco1 + [CH]1CC1 | 424.0 |
| C-H | [CH2]OC=C(c1ccco1)C1CC1 + [H] | 404.8 |
| C-H | CO[C]=C(c1ccco1)C1CC1 + [H] | 457.1 |
| C-H | COC=C(c1[c]cco1)C1CC1 + [H] | 501.8 |
| C-H | COC=C(c1c[c]co1)C1CC1 + [H] | 500.0 |
| C-H | COC=C(c1cc[c]o1)C1CC1 + [H] | 500.3 |
| C-H | COC=C([C]1CC1)c1ccco1 + [H] | 398.1 |
| C-H | COC=C(c1ccco1)C1[CH]C1 + [H] | 454.6 |

CC(=O)OCC(O)(C#N)c1ccc(C)cc1:

| bond | radicals formed | enthalpy of homolysis (kJ/mol) |
| --- | --- | --- |
| C-C | [CH3] + Cc1ccc(C(O)(C#N)CO[C]=O)cc1 | 404.1 |
| C-O | C[C]=O + Cc1ccc(C(O)(C#N)C[O])cc1 | 419.3 |
| C-O | CC([O])=O + [CH2]C(O)(C#N)c1ccc(C)cc1 | 382.2 |
| C-C | [CH2]OC(C)=O + Cc1ccc([C](O)C#N)cc1 | 285.9 |
| C-O | CC(=O)OC[C](C#N)c1ccc(C)cc1 + [OH] | 324.3 |
| C-C | CC(=O)OC[C](O)c1ccc(C)cc1 + [C]#N | 411.9 |
| C-C | CC(=O)OC[C](O)C#N + Cc1cc[c]cc1 | 369.0 |
| C-C | CC(=O)OCC(O)(C#N)c1cc[c]cc1 + [CH3] | 434.2 |
| C-H | [CH2]C(=O)OCC(O)(C#N)c1ccc(C)cc1 + [H] | 416.6 |
| C-H | CC(=O)O[CH]C(O)(C#N)c1ccc(C)cc1 + [H] | 419.7 |
| O-H | CC(=O)OCC([O])(C#N)c1ccc(C)cc1 + [H] | 461.9 |
| C-H | CC(=O)OCC(O)(C#N)c1[c]cc(C)cc1 + [H] | 476.2 |
| C-H | CC(=O)OCC(O)(C#N)c1c[c]c(C)cc1 + [H] | 471.3 |
| C-H | [CH2]c1ccc(C(O)(C#N)COC(C)=O)cc1 + [H] | 378.9 |

CCN1CSCC2CCCC21NCC1CNc2[nH]nnc21:

| bond | radicals formed | enthalpy of homolysis (kJ/mol) |
| --- | --- | --- |
| C-C | [CH3] + [CH2]N1CSCC2CCCC21NCC1CNc2[nH]nnc21 | 341.0 |
| C-N | [CH2]C + C1CC2CSC[N]C2(NCC2CNc3[nH]nnc32)C1 | 324.7 |
| C-N | CCN1CSCC2CCC[C]21 + [NH]CC1CNc2[nH]nnc21 | 322.7 |
| C-N | CCN1CSCC2CCCC21[NH] + [CH2]C1CNc2[nH]nnc21 | 359.1 |
| C-C | [CH2]NC12CCCC1CSCN2CC + [CH]1CNc2[nH]nnc21 | 307.8 |
| C-H | [CH2]CN1CSCC2CCCC21NCC1CNc2[nH]nnc21 + [H] | 421.3 |
| C-H | C[CH]N1CSCC2CCCC21NCC1CNc2[nH]nnc21 + [H] | 386.2 |
| C-H | CCN1[CH]SCC2CCCC21NCC1CNc2[nH]nnc21 + [H] | 382.4 |
| C-H | CCN1CS[CH]C2CCCC21NCC1CNc2[nH]nnc21 + [H] | 383.0 |
| C-H | CCN1CSC[C]2CCCC21NCC1CNc2[nH]nnc21 + [H] | 413.6 |
| C-H | CCN1CSCC2[CH]CCC21NCC1CNc2[nH]nnc21 + [H] | 409.1 |
| C-H | CCN1CSCC2C[CH]CC21NCC1CNc2[nH]nnc21 + [H] | 405.5 |
| C-H | CCN1CSCC2CC[CH]C21NCC1CNc2[nH]nnc21 + [H] | 404.7 |
| N-H | CCN1CSCC2CCCC21[N]CC1CNc2[nH]nnc21 + [H] | 407.7 |
| C-H | CCN1CSCC2CCCC21N[CH]C1CNc2[nH]nnc21 + [H] | 384.2 |
| C-H | CCN1CSCC2CCCC21NC[C]1CNc2[nH]nnc21 + [H] | 380.1 |
| C-H | CCN1CSCC2CCCC21NCC1[CH]Nc2[nH]nnc21 + [H] | 390.8 |
| N-H | CCN1CSCC2CCCC21NCC1C[N]c2[nH]nnc21 + [H] | 332.5 |
| N-H | CCN1CSCC2CCCC21NCC1CNC2=C1N=N[N]2 + [H] | 347.4 |

CC(=O)CCOS(C)(=O)=O:

| bond | radicals formed | enthalpy of homolysis (kJ/mol) |
| --- | --- | --- |
| C-C | [CH3] + CS(=O)(=O)OCC[C]=O | 362.6 |
| C-C | C[C]=O + [CH2]COS(C)(=O)=O | 360.2 |
| C-C | [CH2]C(C)=O + [CH2]OS(C)(=O)=O | 362.1 |
| C-O | [CH2]CC(C)=O + CS([O])(=O)=O | 374.3 |
| O-S | CC(=O)CC[O] + C[S](=O)=O | 348.1 |
| C-S | CC(=O)CCO[S](=O)=O + [CH3] | 333.7 |
| C-H | [CH2]C(=O)CCOS(C)(=O)=O + [H] | 403.6 |
| C-H | CC(=O)[CH]COS(C)(=O)=O + [H] | 400.4 |
| C-H | CC(=O)C[CH]OS(C)(=O)=O + [H] | 414.0 |
| C-H | [CH2]S(=O)(=O)OCCC(C)=O + [H] | 436.7 |

C=CC(OC#N)c1ccccc1:

| bond | radicals formed | enthalpy of homolysis (kJ/mol) |
| --- | --- | --- |
| C-C | [CH]=C + N#CO[CH]c1ccccc1 | 378.0 |
| C-O | C=C[CH]c1ccccc1 + N#C[O] | 189.0 |
| C-O | C=CC([O])c1ccccc1 + [C]#N | 462.6 |
| C-C | C=C[CH]OC#N + [c]1ccccc1 | 373.7 |
| C-H | [CH]=CC(OC#N)c1ccccc1 + [H] | 469.5 |
| C-H | C=[C]C(OC#N)c1ccccc1 + [H] | 458.0 |
| C-H | C=C[C](OC#N)c1ccccc1 + [H] | 336.9 |
| C-H | C=CC(OC#N)c1[c]cccc1 + [H] | 473.7 |
| C-H | C=CC(OC#N)c1c[c]ccc1 + [H] | 473.4 |
| C-H | C=CC(OC#N)c1cc[c]cc1 + [H] | 472.8 |

CC(=O)OCC(=O)C=C(O)C#N:

| bond | radicals formed | enthalpy of homolysis (kJ/mol) |
| --- | --- | --- |
| C-C | [CH3] + N#CC(O)=CC(=O)CO[C]=O | 405.4 |
| C-O | C[C]=O + N#CC(O)=CC(=O)C[O] | 418.7 |
| C-O | CC([O])=O + [CH2]C(=O)C=C(O)C#N | 335.2 |
| C-C | [CH2]OC(C)=O + N#CC(O)=C[C]=O | 364.5 |
| C-C | CC(=O)OC[C]=O + [CH]=C(O)C#N | 449.2 |
| C-O | CC(=O)OCC(=O)C=[C]C#N + [OH] | 468.5 |
| C-H | [CH2]C(=O)OCC(=O)C=C(O)C#N + [H] | 413.6 |
| C-H | CC(=O)O[CH]C(=O)C=C(O)C#N + [H] | 368.9 |
| C-H | CC(=O)OCC(=O)[C]=C(O)C#N + [H] | 491.2 |
| O-H | CC(=O)OCC(=O)C=C([O])C#N + [H] | 402.6 |